Enthalpies of isomers of C12H11NO2 (calculated, isolated molecules, 298.15 K, from a machine-learned potential, ±1 kJ/mol)

isomer: enthalpy above the lowest of these (kJ/mol)
- CC#CCC(=O)O/N=C\c1ccccc1: 6.8
- CC#CCC(=O)O/N=C/c1ccccc1: 0.0